Reaction thermochemistry, computed (gas phase, 298.15 K, from a machine-learned potential, ±2 kJ/mol)

| reaction | type | ΔH (kJ/mol) | Gibbs energy of reaction (kJ/mol) | log10 K |
| --- | --- | --- | --- | --- |
| CP(C)c1ccoc1 + chlorine, ClCl ⇌ CP(C)c1coc(Cl)c1 + hydrogen chloride, Cl | chlorination of the aromatic ring | -111.4 | -109.4 | 19.2 |
| C=NCC#CC + chlorine, ClCl ⇌ C=NCC#CCCl + hydrogen chloride, Cl | chlorination of a saturated carbon | -101.4 | -98.4 | 17.2 |
| FCCOCF + chlorine, ClCl ⇌ FCOC(Cl)CF + hydrogen chloride, Cl | chlorination of a saturated carbon | -130.7 | -127.7 | 22.4 |
| BrC1CCNCO1 ⇌ C1=COCNC1 + hydrogen bromide, Br | loss of hydrogen bromide | 71.5 | 24.8 | -4.3 |
| C=Cc1cc(O)on1 + hydrogen, [H][H] ⇌ CCc1cc(O)on1 | hydrogenation of the C=C bond | -121.1 | -86.5 | 15.2 |
| CC(C)(C)C(Br)CO + ammonia, N ⇌ CC(C)(C)C(N)CO + hydrogen bromide, Br | exchange of bromine for amino | 19.6 | 22.2 | -3.9 |
| OCC=CCC(F)(F)F + water, O ⇌ OCC(O)CCC(F)(F)F | addition of water to the C=C bond | -56.2 | -7.9 | 1.4 |
| CC1CCOCSC1 + chlorine, ClCl ⇌ CC1CSCOC(Cl)C1 + hydrogen chloride, Cl | chlorination of a saturated carbon | -136.3 | -133.8 | 23.4 |